Conformers, computed (isolated molecules, atoms numbered as in the SMILES, hydrogens last, machine-learned potential, ±0.4 kJ/mol)

**C=CC(=C)CO/C=C\c1ccc(OC)cc1**

conformer: shape | relative energy (kJ/mol)
1: C1-C2-C3-C4 180°; C2-C3-C5-O6 -179°; C3-C5-O6-C7 82°; C5-O6-C7-C8 -156°; C7-C8-C9-C10 -8° | 0.0
2: C1-C2-C3-C4 180°; C2-C3-C5-O6 -60°; C3-C5-O6-C7 -66°; C5-O6-C7-C8 165°; C7-C8-C9-C10 7° | 1.0
3: C1-C2-C3-C4 180°; C2-C3-C5-O6 64°; C3-C5-O6-C7 -179°; C5-O6-C7-C8 164°; C7-C8-C9-C10 2° | 2.2
4: C1-C2-C3-C4 -179°; C2-C3-C5-O6 177°; C3-C5-O6-C7 172°; C5-O6-C7-C8 172°; C7-C8-C9-C10 -6° | 2.9
5: C1-C2-C3-C4 179°; C2-C3-C5-O6 -177°; C3-C5-O6-C7 -173°; C5-O6-C7-C8 -175°; C7-C8-C9-C10 -174° | 3.0

**CCCNC(=O)NCC(N)=O**

1: C1-C2-C3-N4 62°; C2-C3-N4-C5 -97°; C3-N4-C5-O6 -9°; N4-C5-N7-C8 175°; C5-N7-C8-C9 -80°; hydrogen bond N10-H···O6 2.02 Å | 0.0
2: C1-C2-C3-N4 -178°; C2-C3-N4-C5 85°; C3-N4-C5-O6 -4°; N4-C5-N7-C8 175°; C5-N7-C8-C9 -79°; hydrogen bond N10-H···O6 2.02 Å | 1.1
3: C1-C2-C3-N4 -179°; C2-C3-N4-C5 83°; C3-N4-C5-O6 1°; N4-C5-N7-C8 174°; C5-N7-C8-C9 -79°; hydrogen bond N10-H···O6 2.02 Å | 1.2
4: C1-C2-C3-N4 62°; C2-C3-N4-C5 82°; C3-N4-C5-O6 -2°; N4-C5-N7-C8 173°; C5-N7-C8-C9 -79°; hydrogen bond N10-H···O6 2.04 Å | 1.4
5: C1-C2-C3-N4 65°; C2-C3-N4-C5 -160°; C3-N4-C5-O6 8°; N4-C5-N7-C8 -175°; C5-N7-C8-C9 79°; hydrogen bond N10-H···O6 2.01 Å | 2.5

**CC(C)CNc1cccc(C(N)=O)c1**

1: C1-C2-C4-N5 176°; C2-C4-N5-C6 -65°; C4-N5-C6-C7 162°; C9-C10-C11-N12 21°; C10-C11-N12-H28 21° | 0.0
2: C1-C2-C4-N5 -62°; C2-C4-N5-C6 -66°; C4-N5-C6-C7 163°; C9-C10-C11-N12 -16°; C10-C11-N12-H28 -21° | 1.0
3: C1-C2-C4-N5 176°; C2-C4-N5-C6 -64°; C4-N5-C6-C7 -24°; C9-C10-C11-N12 -21°; C10-C11-N12-H28 -21° | 1.3
4: C1-C2-C4-N5 64°; C2-C4-N5-C6 177°; C4-N5-C6-C7 -164°; C9-C10-C11-N12 -19°; C10-C11-N12-H28 -171° | 2.2
5: C1-C2-C4-N5 -63°; C2-C4-N5-C6 -89°; C4-N5-C6-C7 15°; C9-C10-C11-N12 -19°; C10-C11-N12-H28 -21° | 3.1

**N#CCOC(=O)/C=C/CC(=O)O**

1: C2-C3-O4-C5 -179°; C3-O4-C5-O6 0°; O4-C5-C7-C8 -178°; C7-C8-C9-C10 -130°; C8-C9-C10-O11 -8° | 0.0
2: C2-C3-O4-C5 -79°; C3-O4-C5-O6 0°; O4-C5-C7-C8 178°; C7-C8-C9-C10 130°; C8-C9-C10-O11 6° | 0.1
3: C2-C3-O4-C5 -78°; C3-O4-C5-O6 -1°; O4-C5-C7-C8 -178°; C7-C8-C9-C10 -131°; C8-C9-C10-O11 -9° | 1.0
4: C2-C3-O4-C5 -78°; C3-O4-C5-O6 -1°; O4-C5-C7-C8 1°; C7-C8-C9-C10 -130°; C8-C9-C10-O11 -6° | 1.1
5: C2-C3-O4-C5 175°; C3-O4-C5-O6 -1°; O4-C5-C7-C8 -3°; C7-C8-C9-C10 129°; C8-C9-C10-O11 6° | 1.5

**N#CCOC(=O)/C=C\CC(=O)O**

1: C2-C3-O4-C5 -78°; C3-O4-C5-O6 -1°; O4-C5-C7-C8 -179°; C7-C8-C9-C10 179°; C8-C9-C10-O11 1° | 0.0
2: C2-C3-O4-C5 178°; C3-O4-C5-O6 0°; O4-C5-C7-C8 179°; C7-C8-C9-C10 -180°; C8-C9-C10-O11 -1° | 0.7
3: C2-C3-O4-C5 77°; C3-O4-C5-O6 0°; O4-C5-C7-C8 -179°; C7-C8-C9-C10 71°; C8-C9-C10-O11 7° | 3.9
4: C2-C3-O4-C5 -77°; C3-O4-C5-O6 -1°; O4-C5-C7-C8 -160°; C7-C8-C9-C10 -93°; C8-C9-C10-O11 -99°; hydrogen bond O12-H···O6 1.82 Å | 4.6
5: C2-C3-O4-C5 -175°; C3-O4-C5-O6 1°; O4-C5-C7-C8 179°; C7-C8-C9-C10 -70°; C8-C9-C10-O11 -8° | 5.0

**NS(=O)(=O)[C@H]1CCC[C@H]1OC(=O)c1ccccc1**

1: H19-N1-S2-O3 -25°; N1-S2-C5-C6 -180°; C8-C9-O10-C11 -153°; C9-O10-C11-O12 4°; O10-C11-C13-C14 -172°; hydrogen bond N1-H···O12 2.07 Å | 0.0
2: H19-N1-S2-O3 -11°; N1-S2-C5-C6 176°; C8-C9-O10-C11 -163°; C9-O10-C11-O12 2°; O10-C11-C13-C14 178° | 7.1
3: H19-N1-S2-O3 -19°; N1-S2-C5-C6 -168°; C8-C9-O10-C11 -85°; C9-O10-C11-O12 3°; O10-C11-C13-C14 0° | 7.7
4: H19-N1-S2-O3 150°; N1-S2-C5-C6 -51°; C8-C9-O10-C11 -84°; C9-O10-C11-O12 -1°; O10-C11-C13-C14 171° | 9.4
5: H19-N1-S2-O3 -1°; N1-S2-C5-C6 73°; C8-C9-O10-C11 -85°; C9-O10-C11-O12 5°; O10-C11-C13-C14 -171° | 9.8